**Heats of reaction (computed, gas phase, 298.15 K, ±0.9 kcal/mol)**

reaction: type, ΔH (kcal/mol)
CN(C)CNC(=O)c1cccc([N+](=O)[O-])c1 + ClCl (chlorine) ⇌ CN(C)CNC(=O)c1cc(Cl)cc([N+](=O)[O-])c1 + Cl (hydrogen chloride): chlorination of the aromatic ring, -26.8
CN(C)CNC(=O)c1cccc([N+](=O)[O-])c1 + O[N+](=O)[O-] (nitric acid) ⇌ CN(C)CNC(=O)c1cc([N+](=O)[O-])cc([N+](=O)[O-])c1 + O (water): nitration of the aromatic ring with nitric acid, -26.3
CN(C)CNC(=O)c1cccc([N+](=O)[O-])c1 + ClCl (chlorine) ⇌ CN(C)C(Cl)NC(=O)c1cccc([N+](=O)[O-])c1 + Cl (hydrogen chloride): chlorination of a saturated carbon, -32.5
CN(C)CNC(=O)c1cccc([N+](=O)[O-])c1 + C (methane) ⇌ CN(C)CNC=O + Cc1cccc([N+](=O)[O-])c1: exchange of groups with methane, 8.3
CN(C)CNC(=O)c1cccc([N+](=O)[O-])c1 + O (water) ⇌ CN(C)CN + O=C(O)c1cccc([N+](=O)[O-])c1: hydrolysis of the C(=O)-N bond, 6.2
CN(C)CNC(=O)c1cccc([N+](=O)[O-])c1 + ClCl (chlorine) ⇌ CN(CCl)CNC(=O)c1cccc([N+](=O)[O-])c1 + Cl (hydrogen chloride): chlorination of a saturated carbon, -35.4
CN(C)CNC(=O)c1cccc([N+](=O)[O-])c1 + O[N+](=O)[O-] (nitric acid) ⇌ CN(C)CNC(=O)c1ccc([N+](=O)[O-])c([N+](=O)[O-])c1 + O (water): nitration of the aromatic ring with nitric acid, -18.2
CN(C)CNC(=O)c1cccc([N+](=O)[O-])c1 + 3 [H][H] (hydrogen) ⇌ CN(C)CNC(=O)c1cccc(N)c1 + 2 O (water): reduction of the nitro group with hydrogen, -110.4
CN(C)c1cccc(C(=O)NCC#N)c1 + O[N+](=O)[O-] (nitric acid) ⇌ CN(C)c1cc(C(=O)NCC#N)cc([N+](=O)[O-])c1 + O (water): nitration of the aromatic ring with nitric acid, -30.8
CN(C)c1cccc(C(=O)NCC#N)c1 + ClCl (chlorine) ⇌ CN(C)c1cc(Cl)cc(C(=O)NCC#N)c1 + Cl (hydrogen chloride): chlorination of the aromatic ring, -29.4
CN(C)c1cccc(C(=O)NCC#N)c1 + O (water) ⇌ CN(C)c1cccc(C(=O)NCC(N)=O)c1: addition of water to the C≡N bond, -23.1
CN(C)c1cccc(C(=O)NCC#N)c1 + ClCl (chlorine) ⇌ CN(C)c1cc(C(=O)NCC#N)ccc1Cl + Cl (hydrogen chloride): chlorination of the aromatic ring, -26.6
CN(C)c1cccc(C(=O)NCC#N)c1 + C (methane) ⇌ C#N (hydrogen cyanide) + CCNC(=O)c1cccc(N(C)C)c1: exchange of groups with methane, 5.2
CN(C)c1cccc(C(=O)NCC#N)c1 + ClCl (chlorine) ⇌ CN(C)c1cccc(C(=O)NC(Cl)C#N)c1 + Cl (hydrogen chloride): chlorination of a saturated carbon, -25.6
CN(C)c1cccc(C(=O)NCC#N)c1 + C (methane) ⇌ Cc1cccc(N(C)C)c1 + N#CCNC=O: exchange of groups with methane, 10.2
CN(C)c1cccc(C(=O)NCC#N)c1 + O (water) ⇌ CN(C)c1cccc(C(=O)O)c1 + N#CCN: hydrolysis of the C(=O)-N bond, 2.9
CN(C)c1cccc(C(=O)NCC2CC2)c1 + C (methane) ⇌ Cc1cccc(N(C)C)c1 + O=CNCC1CC1: exchange of groups with methane, 9.3
CN(C)c1cccc(C(=O)NCC2CC2)c1 + ClCl (chlorine) ⇌ CN(CCl)c1cccc(C(=O)NCC2CC2)c1 + Cl (hydrogen chloride): chlorination of a saturated carbon, -32.9
CN(C)c1cccc(C(=O)NCC2CC2)c1 + ClCl (chlorine) ⇌ CN(C)c1cccc(C(=O)NCC2CC2Cl)c1 + Cl (hydrogen chloride): chlorination of a saturated carbon, -29.3
CN(C)c1cccc(C(=O)NCC2CC2)c1 + ClCl (chlorine) ⇌ CN(C)c1cccc(C(=O)NCC2CC2)c1Cl + Cl (hydrogen chloride): chlorination of the aromatic ring, -24.0
CN(C)c1cccc(C(=O)NCC2CC2)c1 + O (water) ⇌ CN(C)c1cccc(C(=O)O)c1 + NCC1CC1 (aminomethylcyclopropane): hydrolysis of the C(=O)-N bond, 5.8
CN(C)c1cccc(C(=O)NCC2CC2)c1 + C (methane) ⇌ CC1CC1 (methylcyclopropane) + CNC(=O)c1cccc(N(C)C)c1: exchange of groups with methane, 4.9
CN(C)c1cccc(C(=O)NCC2CC2)c1 + ClCl (chlorine) ⇌ CN(C)c1cc(Cl)cc(C(=O)NCC2CC2)c1 + Cl (hydrogen chloride): chlorination of the aromatic ring, -29.8
CN(C)c1cccc(C(=O)NCC2CC2)c1 + [H][H] (hydrogen) ⇌ CC(C)CNC(=O)c1cccc(N(C)C)c1: opening of the three-membered ring with hydrogen, -38.2
CN(C)c1cccc(C(=O)NCC=O)c1 + ClCl (chlorine) ⇌ CN(C)c1cccc(C(=O)NC(Cl)C=O)c1 + Cl (hydrogen chloride): chlorination of a saturated carbon, -28.5
CN(C)c1cccc(C(=O)NCC=O)c1 + ClCl (chlorine) ⇌ CN(CCl)c1cccc(C(=O)NCC=O)c1 + Cl (hydrogen chloride): chlorination of a saturated carbon, -32.3
CN(C)c1cccc(C(=O)NCC=O)c1 + O (water) ⇌ CN(C)c1cccc(C(=O)O)c1 + NCC=O: hydrolysis of the C(=O)-N bond, 5.9
CN(C)c1cccc(C(=O)NCC=O)c1 + C#N (hydrogen cyanide) ⇌ CN(C)c1cccc(C(=O)NCC(O)C#N)c1: addition of hydrogen cyanide to the carbonyl group, -15.4
CN(C)c1cccc(C(=O)NCC=O)c1 + C (methane) ⇌ CC=O (acetaldehyde) + CNC(=O)c1cccc(N(C)C)c1: exchange of groups with methane, 4.6
CN(C)c1cccc(C(=O)NCC=O)c1 + ClCl (chlorine) ⇌ CN(C)c1cc(C(=O)NCC=O)ccc1Cl + Cl (hydrogen chloride): chlorination of the aromatic ring, -27.1
CN(C)c1cccc(C(=O)NCC=O)c1 + O[N+](=O)[O-] (nitric acid) ⇌ CN(C)c1ccc([N+](=O)[O-])c(C(=O)NCC=O)c1 + O (water): nitration of the aromatic ring with nitric acid, -26.9
CN(C)c1cccc(C(=O)NCC=O)c1 + CN (methylamine) ⇌ CN=CCNC(=O)c1cccc(N(C)C)c1 + O (water): imine formation with methylamine, 0.7
CN(C)c1cccc(C(=O)NCCN)c1 + ClCl (chlorine) ⇌ CN(CCl)c1cccc(C(=O)NCCN)c1 + Cl (hydrogen chloride): chlorination of a saturated carbon, -33.8
CN(C)c1cccc(C(=O)NCCN)c1 + C (methane) ⇌ Cc1cccc(N(C)C)c1 + NCCNC=O: exchange of groups with methane, 8.4
CN(C)c1cccc(C(=O)NCCN)c1 + O[N+](=O)[O-] (nitric acid) ⇌ CN(C)c1cc(C(=O)NCCN)ccc1[N+](=O)[O-] + O (water): nitration of the aromatic ring with nitric acid, -24.3
CN(C)c1cccc(C(=O)NCCN)c1 + ClCl (chlorine) ⇌ CN(C)c1ccc(Cl)c(C(=O)NCCN)c1 + Cl (hydrogen chloride): chlorination of the aromatic ring, -27.6
CN(C)c1cccc(C(=O)NCCN)c1 + ClCl (chlorine) ⇌ CN(C)c1cccc(C(=O)NC(Cl)CN)c1 + Cl (hydrogen chloride): chlorination of a saturated carbon, -34.1
CN(C)c1cccc(C(=O)NCCN)c1 + O[N+](=O)[O-] (nitric acid) ⇌ CN(C)c1cc(C(=O)NCCN)cc([N+](=O)[O-])c1 + O (water): nitration of the aromatic ring with nitric acid, -31.0
CN(C)c1cccc(C(=O)NCCN)c1 + ClCl (chlorine) ⇌ CN(C)c1cccc(C(=O)NCCN)c1Cl + Cl (hydrogen chloride): chlorination of the aromatic ring, -24.3
CN(C)c1cccc(C(=O)NCCN)c1 + C (methane) ⇌ CCN (ethylamine) + CNC(=O)c1cccc(N(C)C)c1: exchange of groups with methane, 5.5
CN(C)c1cccc(C(=O)NCCO)c1 + ClCl (chlorine) ⇌ CN(CCl)c1cccc(C(=O)NCCO)c1 + Cl (hydrogen chloride): chlorination of a saturated carbon, -33.0
CN(C)c1cccc(C(=O)NCCO)c1 ⇌ C=CNC(=O)c1cccc(N(C)C)c1 + O (water): loss of water, 7.0
CN(C)c1cccc(C(=O)NCCO)c1 + O[N+](=O)[O-] (nitric acid) ⇌ CN(C)c1cccc(C(=O)NCCO)c1[N+](=O)[O-] + O (water): nitration of the aromatic ring with nitric acid, -22.4
CN(C)c1cccc(C(=O)NCCO)c1 + ClCl (chlorine) ⇌ CN(C)c1cccc(C(=O)NCCO)c1Cl + Cl (hydrogen chloride): chlorination of the aromatic ring, -23.9
CN(C)c1cccc(C(=O)NCCO)c1 + C (methane) ⇌ CCNC(=O)c1cccc(N(C)C)c1 + CO (methanol): exchange of groups with methane, 7.5
CN(C)c1cccc(C(=O)NCCO)c1 + O[N+](=O)[O-] (nitric acid) ⇌ CN(C)c1cc(C(=O)NCCO)ccc1[N+](=O)[O-] + O (water): nitration of the aromatic ring with nitric acid, -22.6
CN(C)c1cccc(C(=O)NCCO)c1 + ClCl (chlorine) ⇌ CN(C)c1cccc(C(=O)NCC(O)Cl)c1 + Cl (hydrogen chloride): chlorination of a saturated carbon, -36.1
CN(C)c1cccc(C(=O)NCCO)c1 + O (water) ⇌ CN(C)c1cccc(C(=O)O)c1 + NCCO (ethanolamine): hydrolysis of the C(=O)-N bond, 5.5
CN(C)c1cccc(C(=O)NCCl)c1 + O[N+](=O)[O-] (nitric acid) ⇌ CN(C)c1ccc([N+](=O)[O-])c(C(=O)NCCl)c1 + O (water): nitration of the aromatic ring with nitric acid, -26.7
CN(C)c1cccc(C(=O)NCCl)c1 + O[N+](=O)[O-] (nitric acid) ⇌ CN(C)c1cc(C(=O)NCCl)ccc1[N+](=O)[O-] + O (water): nitration of the aromatic ring with nitric acid, -23.8
CN(C)c1cccc(C(=O)NCCl)c1 + ClCl (chlorine) ⇌ CN(C)c1ccc(Cl)c(C(=O)NCCl)c1 + Cl (hydrogen chloride): chlorination of the aromatic ring, -27.0
CN(C)c1cccc(C(=O)NCCl)c1 + O (water) ⇌ CN(C)c1cccc(C(=O)NCO)c1 + Cl (hydrogen chloride): exchange of chlorine for hydroxyl, 0.5
CN(C)c1cccc(C(=O)NCCl)c1 + ClCl (chlorine) ⇌ CN(C)c1cc(Cl)cc(C(=O)NCCl)c1 + Cl (hydrogen chloride): chlorination of the aromatic ring, -29.4
CN(C)c1cccc(C(=O)NCCl)c1 + ClCl (chlorine) ⇌ CN(CCl)c1cccc(C(=O)NCCl)c1 + Cl (hydrogen chloride): chlorination of a saturated carbon, -32.8
CN(C)c1cccc(C(=O)NCCl)c1 + ClCl (chlorine) ⇌ CN(C)c1cccc(C(=O)NC(Cl)Cl)c1 + Cl (hydrogen chloride): chlorination of a saturated carbon, -26.2
CN(C)c1cccc(C(=O)NCCl)c1 + C (methane) ⇌ Cc1cccc(N(C)C)c1 + O=CNCCl: exchange of groups with methane, 10.8
CN(C)c1cccc(C(=O)NCF)c1 + O[N+](=O)[O-] (nitric acid) ⇌ CN(C)c1cc(C(=O)NCF)ccc1[N+](=O)[O-] + O (water): nitration of the aromatic ring with nitric acid, -22.8
CN(C)c1cccc(C(=O)NCF)c1 + ClCl (chlorine) ⇌ CN(C)c1cc(C(=O)NCF)ccc1Cl + Cl (hydrogen chloride): chlorination of the aromatic ring, -26.8
CN(C)c1cccc(C(=O)NCF)c1 + ClCl (chlorine) ⇌ CN(CCl)c1cccc(C(=O)NCF)c1 + Cl (hydrogen chloride): chlorination of a saturated carbon, -32.8
CN(C)c1cccc(C(=O)NCF)c1 + ClCl (chlorine) ⇌ CN(C)c1cc(Cl)cc(C(=O)NCF)c1 + Cl (hydrogen chloride): chlorination of the aromatic ring, -29.5
CN(C)c1cccc(C(=O)NCF)c1 + C (methane) ⇌ Cc1cccc(N(C)C)c1 + O=CNCF: exchange of groups with methane, 9.8
CN(C)c1cccc(C(=O)NCF)c1 + ClCl (chlorine) ⇌ CN(C)c1cccc(C(=O)NC(F)Cl)c1 + Cl (hydrogen chloride): chlorination of a saturated carbon, -29.6
CN(C)c1cccc(C(=O)NCF)c1 + O (water) ⇌ CN(C)c1cccc(C(=O)O)c1 + NCF: hydrolysis of the C(=O)-N bond, 0.4
CN(C)c1cccc(C(=O)NCF)c1 + O[N+](=O)[O-] (nitric acid) ⇌ CN(C)c1cccc(C(=O)NCF)c1[N+](=O)[O-] + O (water): nitration of the aromatic ring with nitric acid, -21.9